Distorted molecules: computed positions (Å) and forces (eV/Å, ±0.009); atoms in the order of the SMILES, hydrogens last

CC(C)CC(=O)C(=O)CCCl

Energy above the relaxed shape: 6.249 eV

{"atoms": ["C", "C", "C", "C", "C", "O", "C", "O", "C", "C", "Cl", "H", "H", "H", "H", "H", "H", "H", "H", "H", "H", "H", "H", "H"],
 "positions": [[-3.602, -0.533, 0.13], [-2.226, -0.375, 0.78], [-1.859, -1.383, 1.494], [-0.901, -0.016, -0.358], [0.281, 0.514, 0.219], [0.606, 0.803, 1.211], [1.389, 0.332, -0.807], [1.432, 0.106, -2.054], [2.879, 0.874, -0.314], [3.805, 0.978, -1.366], [5.417, 1.673, -0.605], [-4.264, -0.543, 0.901], [-3.801, 0.5, -0.507], [-3.458, -1.339, -0.66], [-1.99, 0.6, 1.4], [-2.524, -1.629, 2.423], [-0.714, -1.362, 2.073], [-1.68, -2.351, 1.152], [-1.418, 0.578, -1.061], [-0.86, -0.958, -0.981], [2.801, 1.873, 0.229], [3.137, 0.216, 0.528], [3.609, 1.492, -2.165], [4.066, -0.002, -1.863]],
 "forces": [[3.472, 3.424, -4.698], [1.331, 10.364, -5.734], [5.172, -8.336, 10.785], [-6.668, -3.225, 0.641], [-1.959, -5.588, -13.444], [3.174, 4.634, 14.002], [5.892, 2.355, -4.709], [-1.932, -0.168, 3.572], [-4.442, 0.308, 3.895], [4.946, -4.309, 1.471], [-1.303, -0.622, -0.933], [-2.436, -0.932, 1.647], [0.246, -2.576, 1.511], [-1.074, 0.583, 1.401], [-1.614, -1.447, -0.95], [0.763, 0.678, -1.37], [-2.914, 0.791, -1.388], [-0.4, -1.644, -1.858], [-0.114, 1.491, -0.757], [1.116, 0.774, 0.893], [-0.405, -1.071, -0.775], [0.48, -0.029, -0.443], [-1.422, 3.862, -3.866], [0.09, 0.682, 1.109]]}

CP(C)[C@@H]1C[C@@H]1C(C)(C)C

Energy above the relaxed shape: 0.344 eV

{"atoms": ["C", "P", "C", "C", "C", "C", "C", "C", "C", "C", "H", "H", "H", "H", "H", "H", "H", "H", "H", "H", "H", "H", "H", "H", "H", "H", "H", "H", "H"],
 "positions": [[-0.733, 3.34, -0.098], [-0.417, 1.737, 0.643], [1.011, 2.217, 1.666], [0.394, 0.951, -0.754], [-0.427, 0.301, -1.804], [0.479, -0.523, -0.979], [-0.066, -1.638, -0.114], [0.754, -1.672, 1.227], [0.244, -2.943, -0.833], [-1.554, -1.604, 0.225], [-1.129, 4.05, 0.687], [0.136, 3.793, -0.504], [-1.537, 3.304, -0.832], [1.766, 2.721, 1.077], [1.494, 1.325, 2.174], [0.739, 2.908, 2.471], [1.233, 1.531, -1.106], [-1.505, 0.29, -1.647], [-0.18, 0.559, -2.827], [1.36, -0.801, -1.47], [0.461, -0.816, 1.83], [0.541, -2.575, 1.816], [1.831, -1.615, 1.027], [-0.292, -3.004, -1.792], [1.283, -3.06, -1.009], [-0.097, -3.821, -0.225], [-2.133, -1.732, -0.651], [-1.804, -2.444, 0.914], [-1.818, -0.676, 0.746]],
 "forces": [[-1.641, 1.292, 1.012], [-0.558, -0.543, 0.735], [0.868, -0.895, 1.051], [0.38, 0.603, 0.789], [-0.944, 0.68, -1.267], [-1.356, -0.21, 0.322], [0.974, -0.758, 1.526], [-0.471, 0.113, -0.481], [-1.651, -0.877, 0.183], [0.573, -0.022, 1.383], [0.467, -0.753, -0.581], [0.865, 0.382, -0.59], [0.177, -0.184, -0.18], [0.313, 0.067, -0.252], [-0.597, 0.939, -0.705], [-0.258, -0.133, -0.157], [0.315, -0.023, -0.172], [0.264, -0.284, 0.172], [0.098, -0.227, 0.047], [1.225, -0.419, -0.588], [0.102, 0.111, 0.132], [0.049, 0.171, -0.291], [-0.196, -0.045, 0.041], [0.193, 0.059, 0.149], [1.064, -0.075, -0.22], [0.264, 0.733, -0.416], [-0.741, 0.021, -0.908], [0.287, 0.48, -0.462], [-0.068, -0.199, -0.272]]}